# Enthalpies of isomers (computed, isolated molecules, 298.15 K)

## C7H13NO2 (±0.2 kcal/mol)

{"isomer": "CC(=O)N[C@@H]1CC[C@@H](O)C1", "enthalpy_above_the_lowest_of_these_kcal_per_mol": 2.6}
{"isomer": "CC(=O)N[C@@H]1CC[C@H](O)C1", "enthalpy_above_the_lowest_of_these_kcal_per_mol": 0.0}

## C20H24N2O (±0.3 kcal/mol)

{"isomer": "O=C(Nc1ccc2ccccc2c1)N[C@@]12CCCC[C@H]1CCC2", "enthalpy_above_the_lowest_of_these_kcal_per_mol": 0.0}
{"isomer": "O=C(Nc1ccc2ccccc2c1)N[C@@]12CCCC[C@@H]1CCC2", "enthalpy_above_the_lowest_of_these_kcal_per_mol": 0.0}

## C18H26ClNO (±0.9 kcal/mol)

{"isomer": "Clc1ccccc1CCC[C@@H]1C[C@@H]2CNC[C@H]2CCCO1", "enthalpy_above_the_lowest_of_these_kcal_per_mol": 0.0}
{"isomer": "CC[C@@H](/C=C/[C@@H]1CC[C@H]2CCC[C@@H]2C1)Oc1c[nH]cc1Cl", "enthalpy_above_the_lowest_of_these_kcal_per_mol": 11.9}

## C6H9O4P (±0.5 kcal/mol)

{"isomer": "COC(=O)C(=O)C(=O)P(C)C", "enthalpy_above_the_lowest_of_these_kcal_per_mol": 51.2}
{"isomer": "2-dimethoxyphosphorylfuran (COP(=O)(OC)c1ccco1)", "enthalpy_above_the_lowest_of_these_kcal_per_mol": 0.0}
{"isomer": "CC(=O)OC(=O)C(=O)P(C)C", "enthalpy_above_the_lowest_of_these_kcal_per_mol": 31.6}

## C15H21NO3S (±0.3 kcal/mol)

{"isomer": "N[C@@]12CC[C@H](OCC[C@@H](O)c3ccccc3)[C@H]1OCS2", "enthalpy_above_the_lowest_of_these_kcal_per_mol": 10.1}
{"isomer": "N[C@@]12CC[C@H](OCC[C@@H](O)c3ccccc3)[C@@H]1OCS2", "enthalpy_above_the_lowest_of_these_kcal_per_mol": 1.6}
{"isomer": "N[C@@]12CC[C@@H](OCC[C@H](O)c3ccccc3)[C@H]1OCS2", "enthalpy_above_the_lowest_of_these_kcal_per_mol": 13.9}
{"isomer": "N[C@@]12CC[C@@H](OCC[C@@H](O)c3ccccc3)[C@@H]1OCS2", "enthalpy_above_the_lowest_of_these_kcal_per_mol": 0.0}

## C7H10O2 (±0.19 kcal/mol)

{"isomer": "C#C[C@@H]1CO[C@H](CO)C1", "enthalpy_above_the_lowest_of_these_kcal_per_mol": 0.4}
{"isomer": "C#C[C@@H]1CO[C@@H](CO)C1", "enthalpy_above_the_lowest_of_these_kcal_per_mol": 0.0}

## C13H11NO4 (±0.3 kcal/mol)

{"isomer": "O=[N+]([O-])c1ccc(/C=C/[C@@H](O)c2ccco2)cc1", "enthalpy_above_the_lowest_of_these_kcal_per_mol": 0.0}
{"isomer": "O=[N+]([O-])c1ccc(/C=C\\[C@@H](O)c2ccco2)cc1", "enthalpy_above_the_lowest_of_these_kcal_per_mol": 1.7}

## C3H6N2O3Si (±0.19 kcal/mol)

{"isomer": "O=C1N[C@@H]([N+](=O)[O-])[C@H]1[SiH3]", "enthalpy_above_the_lowest_of_these_kcal_per_mol": 0.0}
{"isomer": "O=C1N[C@@H]([N+](=O)[O-])[C@@H]1[SiH3]", "enthalpy_above_the_lowest_of_these_kcal_per_mol": 0.1}